Conformers, calculated (gas phase, atoms numbered as in the SMILES, hydrogens last, ±0.4 kJ/mol)

C[C@@H]1C[C@@H](O)CO1:

conformer: shape, relative energy (kJ/mol)
1: C3-C4-O5-H15 -69°, 0.00
2: C3-C4-O5-H15 168°, 0.62

C[C@@H]1C[C@H](O)CO1:

1: C3-C4-O5-H15 -65°, 0.00
2: C3-C4-O5-H15 -167°, 5.90
3: C3-C4-O5-H15 -58°, 8.97
4: C3-C4-O5-H15 74°, 9.02
5: C3-C4-O5-H15 174°, 9.48

C[C@@H]1C[C@H](S)CO1:

1: C3-C4-S5-H15 -63°, 0.00
2: C3-C4-S5-H15 -59°, 0.25
3: C3-C4-S5-H15 177°, 0.88
4: C3-C4-S5-H15 72°, 2.36